## Isomers, calculated (gas phase, 298.15 K, ±0.3 kcal/mol)

### C5H4FN3O2S2

isomer	enthalpy above the lowest of these (kcal/mol)
O=[N+]([O-])/C(=C\F)c1snnc1CS	3.2
O=[N+]([O-])/C(=C/F)c1snnc1CS	0.0

### C13H25N3O2S

isomer	enthalpy above the lowest of these (kcal/mol)
ON[C@H]1NCC[C@H](C[C@@H]2NCC[C@H]3CCOC[C@@H]32)S1	3.7
ON[C@H]1NCC[C@@H](C[C@H]2NCC[C@H]3CCOC[C@H]32)S1	0.0